Electron affinities of radicals, calculated (isolated molecules, 298.15 K, ±0.02 eV)

radical: anion, electron affinity (eV)
O=C1[CH]CCN1C1CC1: O=C1[CH-]CCN1C1CC1, 1.475
O=C1[CH]CCN1F: O=C1[CH-]CCN1F, 2.063
O=C1[CH]C([N+](=O)[O-])CN1: O=C1[CH-]C([N+](=O)[O-])CN1, 2.443
O=C[C]1CC(=O)N(F)C1: O=C[C-]1CC(=O)N(F)C1, 2.479
O=CC1[CH]C(=O)N(F)C1: O=CC1[CH-]C(=O)N(F)C1, 2.681
O=C1CC([N+](=O)[O-])C[N]1: O=C1CC([N+](=O)[O-])C[N-]1, 3.264